**Calculated reaction energies (gas phase, 298.15 K, machine-learned potential, ±0.6 kcal/mol)**

reaction: type | reaction enthalpy (kcal/mol)
COC(=O)C=Cc1ccc(C#N)cc1 + O ⇌ CO + N#Cc1ccc(C=CC(=O)O)cc1: hydrolysis of the C(=O)-O bond | 5.2
COC(=O)C=Cc1ccc(C#N)cc1 + Cl ⇌ COC(=O)CC(Cl)c1ccc(C#N)cc1: addition of hydrogen chloride to the C=C bond | -10.5
COC(=O)C=Cc1ccc(C)cc1 + [H][H] ⇌ COC(=O)CCc1ccc(C)cc1: hydrogenation of the C=C bond | -24.9
COC(=O)C=Cc1ccc(C)cc1 + Br ⇌ COC(=O)C(Br)Cc1ccc(C)cc1: addition of hydrogen bromide to the C=C bond | -10.5
COC(=O)C=Cc1ccc(Cl)cc1 + Cl ⇌ COC(=O)C(Cl)Cc1ccc(Cl)cc1: addition of hydrogen chloride to the C=C bond | -8.2
COC(=O)C=Cc1ccc(Cl)cc1 + BrBr ⇌ COC(=O)C(Br)C(Br)c1ccc(Cl)cc1: addition of bromine to the C=C bond | -20.7
COC=CBr + ClCl ⇌ ClCOC=CBr + Cl: chlorination of a saturated carbon | -29.6
COC=CBr + BrBr ⇌ COC(Br)C(Br)Br: addition of bromine to the C=C bond | -24.9
COC=CC(=O)O + CN ⇌ CNC(=O)C=COC + O: condensation of the acid with methylamine | -5.4
COC=CC(=O)O + O ⇌ COCC(O)C(=O)O: addition of water to the C=C bond | -3.2
COC=CC(C)(C)C + Cl ⇌ COCC(Cl)C(C)(C)C: addition of hydrogen chloride to the C=C bond | -10.5
COC=CC(C)(C)C + BrBr ⇌ COC(Br)C(Br)C(C)(C)C: addition of bromine to the C=C bond | -25.7
COC=CC(C)C + Cl ⇌ COC(Cl)CC(C)C: addition of hydrogen chloride to the C=C bond | -16.4
COC=CC(C)C + O ⇌ COCC(O)C(C)C: addition of water to the C=C bond | -8.4
COC=CC(N)=O + C=CC=C ⇌ COC1CC=CCC1C(N)=O: Diels-Alder reaction with 1,3-butadiene | -35.8
COC=CC(N)=O + C ⇌ C=COC + CC(N)=O: exchange of groups with methane | 6.2